Tautomers, calculated (isolated molecules, 298.15 K, ±1.4 to 3 kJ/mol)

tautomer A: tautomer B, ΔH (A to B) (kJ/mol), ΔG (A to B) (kJ/mol)
C=C(O)c1cnc(S(C)(=O)=O)nc1: CC(=O)c1cnc(S(C)(=O)=O)nc1, -43.4, -45.2
N=C(O)c1cocc1F: NC(=O)c1cocc1F, -49.9, -51.9
C=CC(=CO)SC: C=CC(C=O)SC, -6.4, -8.4
O=C(NCCc1ccccc1)C1=CC=CC(=S)C1: O=C(NCCc1ccccc1)c1cccc(S)c1, -100.6, -101.4
OC(=NCCc1ccccc1)C1=CC=CC(=S)C1: O=C(NCCc1ccccc1)c1cccc(S)c1, -157.8, -159.1
OC(=NCCc1ccccc1)c1cccc(S)c1: O=C(NCCc1ccccc1)c1cccc(S)c1, -55.0, -56.1
CN=C1C=CC=C(P(C)C)C1C=O: CNc1cccc(P(C)C)c1C=O, -131.9, -127.6
CN=C1CC=CC(P(C)C)=C1C=O: CNc1cccc(P(C)C)c1C=O, -128.3, -125.9
CCCOC(O)C=N: CCCOC(=O)CN, -91.8, -94.9
CCCOC(O)=CN: CCCOC(=O)CN, -101.8, -103.8